Calculated conformers of N#C[C@H]1C[C@H](NO)C[C@@H]2O[C@]12S(=O)(=O)Nc1cnc(Br)nn1 (isolated molecules, atoms numbered as in the SMILES, hydrogens last, from a machine-learned potential, ±0.4 kJ/mol)

| conformer | shape | relative energy (kJ/mol) |
| --- | --- | --- |
| 1 | C4-C5-N6-O7 -50°; C5-N6-O7-H28 -130°; O10-C11-S12-O13 31°; C11-S12-N15-C16 -68°; S12-N15-C16-C17 -71° | 0.00 |
| 2 | C4-C5-N6-O7 -50°; C5-N6-O7-H28 -128°; O10-C11-S12-O13 46°; C11-S12-N15-C16 -60°; S12-N15-C16-C17 -180° | 3.34 |
| 3 | C4-C5-N6-O7 173°; C5-N6-O7-H28 -125°; O10-C11-S12-O13 43°; C11-S12-N15-C16 -62°; S12-N15-C16-C17 -76°; hydrogen bond N6-H···O10 2.22 Å | 5.32 |
| 4 | C4-C5-N6-O7 -50°; C5-N6-O7-H28 -130°; O10-C11-S12-O13 -70°; C11-S12-N15-C16 -62°; S12-N15-C16-C17 -45° | 6.34 |
| 5 | C4-C5-N6-O7 56°; C5-N6-O7-H28 123°; O10-C11-S12-O13 151°; C11-S12-N15-C16 -92°; S12-N15-C16-C17 23° | 9.20 |